Relaxed molecules: computed positions (Å); atoms in the order of the SMILES, hydrogens last

CC#C/C=C/C=C/C=C\N(C)C:

27
CC#C/C=C/C=C/C=C\N(C)C
C 3.027 -4.011 4.369
C 1.994 -3.147 3.808
C 1.141 -2.432 3.333
C 0.120 -1.598 2.803
C 0.210 -0.970 1.612
C -0.824 -0.127 1.072
C -0.721 0.498 -0.123
C -1.773 1.323 -0.665
C -1.854 2.049 -1.809
N -0.929 2.341 -2.785
C 0.388 1.752 -2.756
C -1.455 2.577 -4.114
H 3.200 -4.873 3.727
H 2.733 -4.374 5.352
H 3.968 -3.473 4.475
H -0.776 -1.475 3.401
H 1.109 -1.100 1.020
H -1.724 0.004 1.666
H 0.187 0.338 -0.687
H -2.667 1.374 -0.055
H -2.801 2.540 -1.996
H 0.373 0.670 -2.928
H 0.989 2.214 -3.537
H 0.861 1.952 -1.798
H -1.646 1.645 -4.658
H -2.387 3.131 -4.044
H -0.742 3.169 -4.686

Angles: C1–C2–C3 180°, C2–C3–C4 179°, C3–C4–C5 124°, C4–C5–C6 124°, C5–C6–C7 123°, C6–C7–C8 123°, C7–C8–C9 132°, C8–C9–N10 132°, C9–N10–C11 121°, C9–N10–C12 116°, C11–N10–C12 115°

C=C[C@H](OC/C=C\[N+](=O)[O-])[Si](C)(C)C:

31
C=C[C@H](OC/C=C\[N+](=O)[O-])[Si](C)(C)C
C -1.223 -2.598 0.847
C -1.109 -1.477 0.134
C 0.133 -0.650 0.048
O -0.150 0.750 0.163
C -0.614 1.103 1.452
C -0.850 2.576 1.427
C -1.266 3.380 2.403
N -1.573 2.906 3.736
O -1.955 3.748 4.537
O -1.438 1.712 3.979
Si 1.027 -0.864 -1.620
C -0.153 -0.394 -2.985
C 2.514 0.262 -1.619
C 1.546 -2.649 -1.773
H -2.123 -3.195 0.822
H -0.409 -2.952 1.467
H -1.941 -1.139 -0.477
H 0.821 -0.949 0.853
H 0.125 0.838 2.216
H -1.532 0.566 1.707
H -0.652 3.047 0.472
H -1.417 4.440 2.304
H -1.017 -1.060 -3.012
H 0.337 -0.446 -3.957
H -0.517 0.625 -2.844
H 3.043 0.208 -2.571
H 3.216 -0.015 -0.831
H 2.210 1.296 -1.455
H 0.686 -3.315 -1.708
H 2.246 -2.927 -0.984
H 2.038 -2.826 -2.731

Angles: C1–C2–C3 125°, C2–C3–O4 112°, C2–C3–Si11 112°, O4–C3–Si11 106°, C3–O4–C5 112°, O4–C5–C6 106°, C5–C6–C7 129°, C6–C7–N8 123°, C7–N8–O9 116°, C7–N8–O10 119°, O9–N8–O10 125°, C3–Si11–C12 108°, C3–Si11–C13 108°, C3–Si11–C14 108°, C12–Si11–C13 111°, C12–Si11–C14 111°, C13–Si11–C14 111°

C=C(/C=C/B(O)O)COC:

21
C=C(/C=C/B(O)O)COC
C -1.961 -1.304 0.683
C -0.880 -0.622 0.284
C -0.635 0.730 0.773
C 0.411 1.515 0.448
B 0.587 2.941 1.026
O 1.690 3.653 0.635
O -0.358 3.420 1.893
C 0.118 -1.207 -0.671
O -0.250 -2.513 -1.035
C 0.682 -3.073 -1.930
H -2.153 -2.305 0.329
H -2.662 -0.854 1.373
H -1.378 1.118 1.462
H 1.161 1.139 -0.240
H 1.767 4.528 1.014
H -0.199 4.305 2.219
H 1.112 -1.211 -0.206
H 0.185 -0.571 -1.563
H 0.344 -4.078 -2.164
H 1.679 -3.124 -1.482
H 0.745 -2.489 -2.853

Angles: C1–C2–C3 121°, C1–C2–C8 122°, C3–C2–C8 118°, C2–C3–C4 126°, C3–C4–B5 122°, C4–B5–O6 118°, C4–B5–O7 119°, O6–B5–O7 124°, C2–C8–O9 111°, C8–O9–C10 111°

CP(C)C=C=Cc1ccc(N)cc1:

27
CP(C)C=C=Cc1ccc(N)cc1
C -1.146 2.933 0.432
P 0.498 3.683 0.733
C 1.106 3.793 -1.000
C 1.438 2.207 1.253
C 0.887 1.064 1.564
C 0.270 -0.063 1.845
C 0.006 -1.141 0.883
C -0.639 -2.304 1.302
C -0.907 -3.340 0.417
C -0.535 -3.238 -0.923
N -0.857 -4.247 -1.834
C 0.110 -2.074 -1.351
C 0.377 -1.047 -0.463
H -1.078 2.028 -0.172
H -1.768 3.666 -0.080
H -1.620 2.688 1.381
H 0.950 2.861 -1.543
H 2.168 4.033 -0.997
H 0.580 4.601 -1.510
H 2.513 2.334 1.351
H -0.071 -0.224 2.863
H -0.935 -2.403 2.338
H -1.413 -4.231 0.765
H -0.967 -5.157 -1.418
H -0.250 -4.286 -2.635
H 0.401 -1.978 -2.390
H 0.882 -0.155 -0.810

Angles: C1–P2–C3 100°, C1–P2–C4 100°, C3–P2–C4 98°, P2–C4–C5 124°, C4–C5–C6 177°, C5–C6–C7 125°, C6–C7–C8 120°, C6–C7–C13 122°, C8–C7–C13 118°, C7–C8–C9 121°, C8–C9–C10 120°, C9–C10–N11 121°, C9–C10–C12 119°, N11–C10–C12 121°, C10–C12–C13 121°, C7–C13–C12 121°